**Electron affinities of radicals (computed, gas phase, 298.15 K, ±0.5 kcal/mol)**

radical,anion,electron affinity (kcal/mol)
CC(=O)COC(=N)CC[NH],CC(=O)COC(=N)CC[NH-],29.4
[CH2]C(=O)NCC(=N)OCC1CO1,[CH2-]C(=O)NCC(=N)OCC1CO1,44.8
CC(=O)[CH]OC(=N)CCN,CC(=O)[CH-]OC(=N)CCN,49.7
[CH2]C(=O)COC(=N)CCN,[CH2-]C(=O)COC(=N)CCN,50.2
CC(=O)[CH]CC(=N)OCc1cccs1,CC(=O)[CH-]CC(=N)OCc1cccs1,51.1
[CH2]C(=O)CCC(=N)OCc1cccs1,[CH2-]C(=O)CCC(=N)OCc1cccs1,53.2
CC(=O)[CH]CC(=N)OCOC(F)(F)F,CC(=O)[CH-]CC(=N)OCOC(F)(F)F,54.6
[CH2]C(=O)CCC(=N)OCOC(F)(F)F,[CH2-]C(=O)CCC(=N)OCOC(F)(F)F,55.8
[CH2]C(=O)CCOC(=N)CC(=O)O,[CH2-]C(=O)CCOC(=N)CC(=O)O,58.7
CC(=O)[CH]COC(=N)CC(=O)O,CC(=O)[CH-]COC(=N)CC(=O)O,63.5
CC(=O)CCOC(=N)[CH]C(=O)O,CC(=O)CCOC(=N)[CH-]C(=O)O,64.2
CC(=O)[N]CC(=N)OCC1CO1,CC(=O)[N-]CC(=N)OCC1CO1,74.9
CC(=O)CCOC(=N)CC([O])=O,CC(=O)CCOC(=N)CC(=O)[O-],93.7